**Calculated reaction enthalpies from bond strengths (gas phase, 298.15 K, bond dissociation enthalpies in kJ/mol, ±2 kJ/mol)**

Nc1ccc(C[SiH2]F)cc1 + methane (C) → fluoromethane (CF) + Nc1ccc(C[SiH3])cc1; broken F-Si in Nc1ccc(C[SiH2]F)cc1 650.1, C-H in methane (C) 438.0; formed F-C in fluoromethane (CF) 461.5, Si-H in Nc1ccc(C[SiH3])cc1 385.1; ΔH 1088.1 - 846.6 = 241.5 kJ/mol